Conformers (computed, isolated molecules, atoms numbered as in the SMILES, hydrogens last, ±0.004 eV):

**CC(C)[C@@H]1CCc2c(C=O)cccc2[C@@H]1CC(=O)C1CCC1**

conformer  shape                                                                                                  energy above the lowest (eV)
1          C1-C2-C4-C5 170°; C7-C8-C9-O10 5°; C14-C15-C16-C17 70°; C15-C16-C17-O18 38°; C16-C17-C19-C20 175°      0.000
2          C1-C2-C4-C5 170°; C7-C8-C9-O10 -178°; C14-C15-C16-C17 70°; C15-C16-C17-O18 39°; C16-C17-C19-C20 176°   0.045
3          C1-C2-C4-C5 170°; C7-C8-C9-O10 4°; C14-C15-C16-C17 70°; C15-C16-C17-O18 51°; C16-C17-C19-C20 57°       0.058
4          C1-C2-C4-C5 170°; C7-C8-C9-O10 -176°; C14-C15-C16-C17 77°; C15-C16-C17-O18 39°; C16-C17-C19-C20 -63°   0.086
5          C1-C2-C4-C5 -67°; C7-C8-C9-O10 -178°; C14-C15-C16-C17 65°; C15-C16-C17-O18 -111°; C16-C17-C19-C20 88°  0.174

**CC(C)[C@@H]1CCc2c(C=O)cccc2[C@H]1CC(=O)C1CCC1**

conformer  shape                                                                                                   energy above the lowest (eV)
1          C1-C2-C4-C5 -49°; C7-C8-C9-O10 178°; C14-C15-C16-C17 -167°; C15-C16-C17-O18 25°; C16-C17-C19-C20 178°   0.000
2          C1-C2-C4-C5 -48°; C7-C8-C9-O10 -5°; C14-C15-C16-C17 -164°; C15-C16-C17-O18 23°; C16-C17-C19-C20 70°     0.020
3          C1-C2-C4-C5 -70°; C7-C8-C9-O10 7°; C14-C15-C16-C17 -129°; C15-C16-C17-O18 19°; C16-C17-C19-C20 93°      0.032
4          C1-C2-C4-C5 53°; C7-C8-C9-O10 7°; C14-C15-C16-C17 80°; C15-C16-C17-O18 112°; C16-C17-C19-C20 -68°       0.042
5          C1-C2-C4-C5 54°; C7-C8-C9-O10 -178°; C14-C15-C16-C17 -133°; C15-C16-C17-O18 16°; C16-C17-C19-C20 -171°  0.068